## Calculated binding of pairs of molecules (isolated molecules, best geometry found, against the relaxed molecules far apart, machine-learned potential, ±0.1 kcal/mol)

pair,interaction energy (kcal/mol)
S=CCl with C,-1.1
NC(=S)CCCl with CCl,-5.4
CCl with c1ccc2[nH]ccc2c1,-5.4
C=CCC(=N)N with COC=O,-6.5
c1cc[nH]c1 with C[N+](=O)[O-],-6.9
C=NCCOC with Nc1ccccc1,-8.3